## Computed vibrations of CO/C(Cc1ccccc1)=N/O, C9H11NO2 (isolated molecules, harmonic)

Frequencies (harmonic, cm-1): 15, 45, 68, 150, 208, 219, 239, 275, 294, 350, 389, 410, 466, 508, 509, 628, 632, 684, 711, 760, 841, 853, 859, 928, 941, 988, 1004, 1006, 1020, 1051, 1064, 1103, 1171, 1186, 1189, 1200, 1225, 1228, 1309, 1332, 1357, 1365, 1414, 1482, 1489, 1493, 1494, 1511, 1533, 1634, 1653, 1718, 3053, 3078, 3130, 3144, 3170, 3176, 3181, 3190, 3197, 3207, 3856
Zero-point energy: 118.1 kcal/mol
Entropy at 298.15 K (vibrations below 60 cm^-1 counted as 60): 440.5 J/(mol K)
Rotational constants (GHz): 1.616, 0.613, 0.500